## Heats of reaction, computed (isolated molecules, 298.15 K, machine-learned potential, ±3 kJ/mol)

reaction,type,reaction enthalpy (kJ/mol),ΔG (kJ/mol)
C=Cc1cccc(C=C)n1 = C#Cc1cccc(C=C)n1 + [H][H],reverse of the hydrogenation of the C#C bond to C=C,184,145
C#Cc1cc([N+](=O)[O-])cc(C=O)n1 + O = C#Cc1cccc(C=O)n1 + O[N+](=O)[O-],reverse of the nitration of the aromatic ring with nitric acid,108,103
C#Cc1cccc(C(O)C#N)n1 = C#Cc1cccc(C=O)n1 + C#N,reverse of the addition of hydrogen cyanide to the carbonyl group,52,5
C#Cc1cc([N+](=O)[O-])cc(CO)n1 + O = C#Cc1cccc(CO)n1 + O[N+](=O)[O-],reverse of the nitration of the aromatic ring with nitric acid,112,107